Computed electron affinities of radicals (isolated molecules, 298.15 K, ±2 kJ/mol)

radical	anion	electron affinity (kJ/mol)
CC(=O)[CH]CC(C)Cl	CC(=O)[CH-]CC(C)Cl	199.3
[CH2]C(=O)CCC(C)Cl	[CH2-]C(=O)CCC(C)Cl	202.3
CC(=O)[CH]CC(Cl)CC(=O)O	CC(=O)[CH-]CC(Cl)CC(=O)O	210.5
CC#CC(Cl)CC[O]	CC#CC(Cl)CC[O-]	211.9
[CH2]C(=O)CC(Cl)C1CC1	[CH2-]C(=O)CC(Cl)C1CC1	215.9
[CH2]C(=O)CCC(Cl)CC(=O)O	[CH2-]C(=O)CCC(Cl)CC(=O)O	216.8
CC(=O)[CH]CC(Cl)C(F)(F)F	CC(=O)[CH-]CC(Cl)C(F)(F)F	222.6
[CH2]C(=O)CCC(Cl)C(F)(F)F	[CH2-]C(=O)CCC(Cl)C(F)(F)F	223.0
CC#CC(Cl)C[O]	CC#CC(Cl)C[O-]	228.0
[CH2]C(=O)CC(Cl)CC(C)=O	[CH2-]C(=O)CC(Cl)CC(C)=O	228.1
[CH2]C(=O)CC(Cl)Oc1ccccc1	[CH2-]C(=O)CC(Cl)Oc1ccccc1	231.6
[CH2]C(=O)CC(Cl)COC(F)(F)F	[CH2-]C(=O)CC(Cl)COC(F)(F)F	240.7
CC(=O)CCC(Cl)CC([O])=O	CC(=O)CCC(Cl)CC(=O)[O-]	386.0